Torsional profiles (computed, gas phase, the rest relaxed at each angle, atoms numbered as in the SMILES, hydrogens last, ±0.4 kJ/mol)

C=C(c1cccs1)C1CC1

C1-C2-C3-C4 angle (degrees)	relative energy (kJ/mol)
0	4.0
30	2.1
60	7.8
90	15.0
120	9.7
150	1.4
180	0.4
210	1.4
240	9.7
270	15.0
300	7.8
330	2.1

CC#C/C=C/C=C/N

C4-C5-C6-C7 angle (degrees)	relative energy (kJ/mol)
0	15.7
30	13.1
60	19.6
90	31.0
120	26.5
150	8.0
180	0.0
210	8.0
240	26.5
270	31.0
300	19.6
330	13.1

CS(=O)(=O)/C=C/Cl

C1-S2-C5-C6 angle (degrees)	relative energy (kJ/mol)
0	13.9
30	15.4
60	12.4
90	2.8
120	0.0
150	8.3
180	17.9
210	8.3
240	0.0
270	2.8
300	12.4
330	15.4